Distorted molecules: computed positions (bohr), relaxed positions (bohr), forces (hartree/bohr, ±0.00018) and work on the way back, half of force times distance (hartree); atoms in the order of the SMILES, hydrogens last

## C=CN(C)Cc1ccc(F)cc1

24
positions, relaxed positions, forces, work
C -3.781 -5.630 2.914 -3.770 -5.650 2.960 -0.0149 -0.0161 0.0154 0.0004
C -1.839 -4.664 1.676 -1.804 -4.689 1.686 0.0360 0.0010 -0.0176 0.0005
N -1.299 -2.134 1.068 -1.385 -2.171 1.096 -0.0376 -0.0126 0.0168 0.0021
C -3.488 -0.473 1.592 -3.443 -0.448 1.609 0.0402 0.0256 -0.0137 0.0011
C -0.107 -1.783 -1.362 -0.098 -1.716 -1.286 0.0157 0.0397 0.0314 0.0026
C 1.367 0.738 -1.343 1.312 0.760 -1.311 -0.0160 -0.0188 -0.0127 0.0000
C 2.851 1.413 0.690 2.835 1.445 0.728 0.0118 0.0203 0.0052 0.0003
C 4.178 3.714 0.699 4.193 3.689 0.701 0.0044 -0.0055 -0.0010 0.0001
C 4.003 5.272 -1.417 4.006 5.236 -1.401 -0.0153 -0.0244 -0.0014 0.0004
F 5.256 7.425 -1.424 5.313 7.413 -1.436 0.0104 0.0175 -0.0011 0.0002
C 2.531 4.636 -3.512 2.513 4.626 -3.452 0.0002 -0.0395 0.0492 0.0017
C 1.180 2.329 -3.413 1.162 2.370 -3.383 0.0154 0.0237 0.0001 0.0003
H -5.304 -4.480 3.627 -5.339 -4.516 3.604 -0.0023 -0.0006 -0.0007 0.0001
H -3.814 -7.658 3.394 -3.784 -7.639 3.405 0.0013 0.0154 -0.0050 0.0001
H -0.297 -5.913 1.065 -0.297 -5.928 1.068 -0.0078 0.0027 0.0025 0.0000
H -5.158 -0.928 0.515 -5.131 -0.906 0.493 -0.0059 -0.0041 -0.0073 0.0000
H -2.810 1.490 1.122 -2.843 1.467 1.164 -0.0129 -0.0177 0.0052 0.0005
H -3.913 -0.549 3.570 -3.939 -0.531 3.603 -0.0021 -0.0003 0.0101 0.0002
H 1.167 -3.296 -1.581 1.232 -3.265 -1.572 0.0169 -0.0195 -0.0066 0.0002
H -1.409 -1.769 -2.866 -1.426 -1.760 -2.882 -0.0190 -0.0011 -0.0229 0.0003
H 2.934 0.228 2.326 2.933 0.211 2.355 0.0006 -0.0063 0.0051 0.0001
H 5.454 4.251 2.250 5.379 4.246 2.265 -0.0107 -0.0029 -0.0083 0.0003
H 2.446 5.857 -5.009 2.410 5.895 -5.046 -0.0039 0.0270 -0.0364 0.0013
H -0.020 1.851 -4.969 -0.030 1.868 -4.968 -0.0043 -0.0036 -0.0064 0.0000

Sum of the work: 0.0130 hartree. Energy above the relaxed shape: 0.0129 hartree

## CCC[C@@H](CN)C1CC1

26
positions, relaxed positions, forces, work
C 4.822 4.361 0.943 4.880 4.215 1.027 0.0538 -0.0816 0.0283 0.0087
C 3.336 1.699 0.789 3.392 1.766 0.780 -0.0112 0.0680 -0.0501 0.0022
C 0.415 2.285 0.763 0.558 2.245 0.651 0.0322 0.0310 -0.0680 0.0055
C -1.238 0.078 0.510 -1.098 -0.125 0.607 0.0229 -0.0970 0.0674 0.0147
C -3.987 0.739 0.712 -3.865 0.662 0.802 -0.0009 -0.0385 -0.0096 0.0010
N -5.695 -1.657 0.942 -5.541 -1.514 1.099 0.0530 0.0755 0.0411 0.0127
C -0.690 -1.739 -1.672 -0.633 -1.703 -1.724 0.0222 0.0393 0.0107 0.0011
C -1.284 -4.336 -1.815 -1.211 -4.493 -1.723 0.0048 -0.0714 0.0794 0.0094
C 1.545 -3.796 -1.665 1.481 -3.598 -1.784 -0.0499 0.0395 -0.1217 0.0127
H 4.522 5.587 -0.564 4.534 5.449 -0.588 -0.0008 0.0124 -0.0352 -0.0004
H 7.102 3.799 1.235 6.905 3.864 1.132 -0.0622 0.0234 -0.0106 0.0074
H 4.183 5.360 2.542 4.328 5.244 2.725 -0.0027 0.0097 0.0256 0.0016
H 4.047 0.720 -0.956 4.006 0.749 -0.903 -0.0159 0.0075 0.0162 0.0009
H 3.733 0.597 2.326 3.801 0.540 2.390 0.0152 -0.0277 0.0418 0.0026
H 0.180 3.523 -1.124 0.140 3.386 -1.026 -0.0008 -0.0171 0.0414 0.0032
H -0.261 3.348 2.386 0.010 3.395 2.281 0.0093 0.0068 0.0008 0.0014
H -0.605 -1.251 2.413 -0.660 -1.285 2.266 -0.0232 0.0313 -0.0427 0.0032
H -4.213 1.983 -0.917 -4.325 1.834 -0.849 -0.0189 -0.0028 -0.0076 0.0010
H -4.248 1.893 2.329 -4.093 1.857 2.468 -0.0069 0.0076 0.0185 0.0006
H -7.355 -0.872 1.296 -7.342 -0.921 1.342 -0.0254 -0.0104 -0.0118 -0.0002
H -5.375 -2.640 -0.561 -5.517 -2.575 -0.488 -0.0131 -0.0224 -0.0372 -0.0012
H -1.153 -0.771 -3.346 -0.992 -0.722 -3.488 0.0084 0.0111 -0.0297 0.0031
H -2.130 -5.278 -3.315 -1.977 -5.323 -3.422 -0.0070 -0.0054 -0.0349 0.0015
H -1.939 -5.374 -0.047 -1.897 -5.296 0.023 0.0061 0.0203 -0.0191 0.0003
H 2.468 -3.831 -0.035 2.581 -3.821 -0.080 0.0351 -0.0095 0.0670 0.0004
H 2.724 -3.864 -3.523 2.531 -3.824 -3.518 -0.0239 0.0003 0.0400 0.0024

Sum of the work: 0.0959 hartree. Energy above the relaxed shape: 0.1013 hartree